## Acidities (calculated, isolated molecules, 298.15 K, machine-learned potential, ±1.8 kJ/mol)

### Oc1cocc1O

ion formed	atom	deprotonation enthalpy (kJ/mol)
[O-]c1cocc1O	O	1436.2

### Oc1cocc1S

ion formed	atom	deprotonation enthalpy (kJ/mol)
Oc1cocc1[S-]	S	1388.0
[O-]c1cocc1S	O	1441.9

### Sc1ccoc1

ion formed	atom	deprotonation enthalpy (kJ/mol)
[S-]c1ccoc1	S	1426.8

### Sc1cocc1S

ion formed	atom	deprotonation enthalpy (kJ/mol)
[S-]c1cocc1S	S	1390.8

### C#Cc1cscc1Br

ion formed	atom	deprotonation enthalpy (kJ/mol)
[C-]#Cc1cscc1Br	C	1537.5

### C#Cc1cscc1C

ion formed	atom	deprotonation enthalpy (kJ/mol)
[C-]#Cc1cscc1C	C	1549.7